# Isomers, computed (gas phase, 298.15 K)

## C7H6F3N (±0.5 kcal/mol)

| isomer | relative enthalpy (kcal/mol) |
| --- | --- |
| N#CC/C=C/C=C/C(F)(F)F | 0.0 |
| C=C(/C=C/CC#N)C(F)(F)F | 1.4 |
| N#C/C=C(\C1CC1)C(F)(F)F | 11.2 |
| N#CCC=C=CCC(F)(F)F | 13.9 |
| CC#CC[C@H](C#N)C(F)(F)F | 15.9 |
| C#CC/C=C/C=N/C(F)(F)F | 33.3 |

## C10H5F3O3 (±0.7 kcal/mol)

| isomer | relative enthalpy (kcal/mol) |
| --- | --- |
| O=C(O)c1cc2ccc(C(F)(F)F)cc2o1 | 0.0 |
| O=C(O)c1ccc2cc(C(F)(F)F)oc2c1 | 0.2 |
| O=c1cc(OC(F)(F)F)oc2ccccc12 | 15.4 |
| O=CC(=O)C(=O)c1ccc(C(F)(F)F)cc1 | 32.0 |

## C11H14BrN (±0.6 kcal/mol)

| isomer | relative enthalpy (kcal/mol) |
| --- | --- |
| Br[C@H]1CCC[C@H](c2ccccc2)N1 | 0.0 |
| C=CC[C@H](Br)Cc1ccc(N)cc1 | 15.9 |

## C3H7O2P (±0.16 kcal/mol)

| isomer | relative enthalpy (kcal/mol) |
| --- | --- |
| CP(C)/C=[O+]\[O-] | 0.0 |
| CP(C)/C=[O+]/[O-] | 4.1 |

## C11H22N8O3S (±0.3 kcal/mol)

| isomer | relative enthalpy (kcal/mol) |
| --- | --- |
| CCOc1nnn(/C(=N\[C@]2(NN)CCCCNC2)S(C)(=O)=O)n1 | 0.0 |
| CCOc1nnn(/C(=N/[C@]2(NN)CCCCNC2)S(C)(=O)=O)n1 | 1.0 |

## C8H15N5O4 (±0.3 kcal/mol)

| isomer | relative enthalpy (kcal/mol) |
| --- | --- |
| N#CN1C[C@H](N)C[C@@H](O[C@](N)(CO)[N+](=O)[O-])C1 | 0.0 |
| N#CN1C[C@H](N)C[C@H](O[C@@](N)(CO)[N+](=O)[O-])C1 | 5.5 |
| N#CN1C[C@H](N)C[C@H](O[C@](N)(CO)[N+](=O)[O-])C1 | 5.8 |
| N#CN1C[C@H](N)C[C@@H](O[C@@](N)(CO)[N+](=O)[O-])C1 | 6.4 |

## C9H10N2O3 (±0.6 kcal/mol)

| isomer | relative enthalpy (kcal/mol) |
| --- | --- |
| NC(=O)N[C@H](C(=O)O)c1ccccc1 | 0.0 |
| NC(=O)CNC(=O)c1cccc(O)c1 | 7.1 |
| NC(=O)c1cccc(CC[N+](=O)[O-])c1 | 75.3 |
| N[C@H](CC=O)c1ccc([N+](=O)[O-])cc1 | 98.8 |

## C5H8N2O6 (±0.6 kcal/mol)

| isomer | relative enthalpy (kcal/mol) |
| --- | --- |
| CC(=O)OCOC(=O)NC[N+](=O)[O-] | 0.0 |
| CC(=O)OCOC(=O)CN[N+](=O)[O-] | 21.5 |
| COC(=O)CNC(=O)CO[N+](=O)[O-] | 38.9 |
| C[C@H](C[N+](=O)[O-])OC(=O)C[N+](=O)[O-] | 77.7 |